Relaxed molecules: calculated positions (Å); atoms in no particular order

Positions:
H1 -2.324 -0.918 -1.379
C2 1.689 0.391 1.254
Cl3 -1.993 -2.226 0.544
H4 -1.190 1.121 -0.751
H5 2.438 1.117 1.572
C6 0.330 -0.480 -2.208
H7 0.433 -1.402 -0.321
C8 -0.792 0.632 1.286
C9 1.553 0.417 -0.262
C10 0.324 -0.382 -0.707
H11 2.453 0.018 -0.733
H12 -1.702 0.871 1.826
H13 2.054 -0.588 1.582
H14 1.441 1.451 -0.599
O15 -0.524 -0.039 -2.939
C16 0.379 0.687 1.921
H17 -3.061 -0.200 0.065
C18 -2.168 -0.674 -0.334
C19 -0.957 0.231 -0.154
H20 0.399 0.958 2.970
H21 1.220 -0.982 -2.632

Bonds of each atom but hydrogen, with their lengths:
C2: H5 1.091, C9 1.522, H13 1.095, C16 1.500
Cl3: C18 1.792
C6: C10 1.504, O15 1.208, H21 1.106
C8: H12 1.085, C16 1.333, C19 1.504
C9: C2 1.522, C10 1.532, H11 1.091, H14 1.093
C10: C6 1.504, H7 1.096, C9 1.532, C19 1.524
O15: C6 1.208
C16: C2 1.500, C8 1.333, H20 1.084
C18: H1 1.084, Cl3 1.792, H17 1.087, C19 1.522
C19: H4 1.097, C8 1.504, C10 1.524, C18 1.522

Double bonds: C6=O15, C8=C16

SMILES: O=C[C@H]1CCC=C[C@@H]1CCl

Atoms in the order of the SMILES: O15, C6, C10, C9, C2, C16, C8, C19, C18, Cl3

Positions:
O1 -1.054 1.318 -1.114
C2 -1.200 2.683 -0.783
H3 2.149 -1.171 -0.581
C4 0.064 -0.727 -0.836
C5 1.196 -1.491 -0.166
H6 1.001 1.212 -0.866
H7 -0.340 3.262 -1.131
O8 -1.173 -1.304 -0.434
H9 -0.654 -1.895 1.539
N10 0.205 -1.734 2.037
H11 -1.297 2.814 0.299
H12 0.172 -0.831 -1.920
O13 2.257 -0.788 1.867
H14 1.061 -2.551 -0.382
H15 -2.098 3.043 -1.273
C16 0.081 0.746 -0.497
H17 0.175 -1.508 3.014
H18 -1.856 -0.681 -0.703
C19 1.282 -1.289 1.337
H20 0.030 0.891 0.588

Bonds of each atom but hydrogen, with their lengths:
O1: C2 1.412, C16 1.413
C2: O1 1.412, H7 1.094, H11 1.094, H15 1.084
C4: C5 1.521, O8 1.423, H12 1.094, C16 1.512
C5: H3 1.088, C4 1.521, H14 1.090, C19 1.519
O8: C4 1.423, H18 0.963
N10: H9 1.006, H17 1.003, C19 1.359
O13: C19 1.218
C16: O1 1.413, C4 1.512, H6 1.095, H20 1.096
C19: C5 1.519, N10 1.359, O13 1.218

Double bond: O13=C19

SMILES: COC[C@H](O)CC(N)=O

Atoms in the order of the SMILES: C2, O1, C16, C4, O8, C5, C19, N10, O13

Positions:
H1 3.866 0.390 -0.108
H2 -4.525 1.563 -0.797
H3 3.935 -2.407 3.667
H4 -0.215 0.205 1.160
H5 -2.515 1.401 -3.105
C6 1.427 1.169 -0.832
H7 -0.086 -0.942 -3.109
C8 -4.099 1.026 -1.644
H9 0.447 -1.168 3.080
H10 4.527 -0.974 1.828
C11 -3.335 -0.236 -1.183
C12 -2.744 1.637 -2.068
C13 2.934 -1.998 3.790
H14 -2.580 2.697 -1.887
C15 -2.054 0.626 -1.124
C16 3.112 0.044 0.586
H17 -4.861 0.905 -2.409
C18 0.352 1.042 -1.624
C19 -0.733 0.012 -1.540
H20 -3.659 -0.727 -0.268
H21 2.153 1.928 -1.099
O22 -0.927 -0.576 -2.829
C23 1.772 0.367 0.352
H24 -3.260 -0.966 -1.985
C25 2.534 -1.183 2.592
H26 0.252 1.720 -2.465
H27 -1.937 1.065 -0.131
C28 1.201 -0.839 2.377
H29 2.243 -2.824 3.948
H30 2.931 -1.388 4.694
C31 3.484 -0.725 1.680
C32 0.823 -0.074 1.281
H33 -0.461 -0.770 -0.825

Bonds of each atom but hydrogen, with their lengths:
C6: C18 1.341, H21 1.084, C23 1.471
C8: H2 1.090, C11 1.546, C12 1.546, H17 1.087
C11: C8 1.546, C15 1.545, H20 1.088, H24 1.087
C12: H5 1.088, C8 1.546, H14 1.088, C15 1.546
C13: H3 1.088, C25 1.503, H29 1.088, H30 1.091
C15: C11 1.545, C12 1.546, C19 1.515, H27 1.092
C16: H1 1.082, C23 1.398, C31 1.388
C18: C6 1.341, C19 1.498, H26 1.085
C19: C15 1.515, C18 1.498, O22 1.430, H33 1.094
O22: H7 0.959, C19 1.430
C23: C6 1.471, C16 1.398, C32 1.399
C25: C13 1.503, C28 1.393, C31 1.394
C28: H9 1.082, C25 1.393, C32 1.389
C31: H10 1.082, C16 1.388, C25 1.394
C32: H4 1.082, C23 1.399, C28 1.389

Double bond: C6=C18
Aromatic bonds: C16:C23, C16:C31, C23:C32, C25:C28, C25:C31, C28:C32

SMILES: Cc1ccc(/C=C\[C@H](O)C2CCC2)cc1

Atoms in the order of the SMILES: C13, C25, C31, C16, C23, C6, C18, C19, O22, C15, C12, C8, C11, C32, C28

Positions:
H1 0.622 -6.045 -2.968
C2 0.956 3.128 0.709
C3 -0.098 3.926 1.155
C4 0.829 1.747 0.716
H5 1.869 3.592 0.365
C6 0.564 -4.976 -2.783
H7 1.537 -4.531 -2.975
C8 -0.149 -0.921 0.188
H9 0.518 -2.521 -1.798
H10 -2.080 3.957 1.982
N11 0.137 6.507 1.125
H12 -0.626 -2.853 1.045
H13 1.653 1.126 0.395
H14 -0.191 -4.542 -3.431
C15 -0.352 1.150 1.166
C16 0.032 5.354 1.142
C17 -0.241 -2.361 0.161
H18 0.240 -0.433 -0.712
H19 -2.284 1.479 2.020
N20 -0.522 -0.242 1.209
C21 -1.389 1.955 1.645
S22 0.109 -4.778 -1.051
C23 0.143 -3.049 -0.929
C24 -1.273 3.333 1.627

Bonds of each atom but hydrogen, with their lengths:
C2: C3 1.395, C4 1.387, H5 1.080
C3: C2 1.395, C16 1.434, C24 1.398
C4: C2 1.387, H13 1.081, C15 1.398
C6: H1 1.086, H7 1.087, H14 1.085, S22 1.802
C8: C17 1.443, H18 1.095, N20 1.282
N11: C16 1.158
C15: C4 1.398, N20 1.403, C21 1.397
C16: C3 1.434, N11 1.158
C17: C8 1.443, H12 1.082, C23 1.345
N20: C8 1.282, C15 1.403
C21: C15 1.397, H19 1.081, C24 1.383
S22: C6 1.802, C23 1.734
C23: H9 1.084, C17 1.345, S22 1.734
C24: C3 1.398, H10 1.080, C21 1.383

Double bonds: C8=N20, C17=C23
Triple bond: N11#C16
Aromatic bonds: C2:C3, C2:C4, C3:C24, C4:C15, C15:C21, C21:C24

SMILES: CS/C=C/C=N/c1ccc(C#N)cc1

Atoms in the order of the SMILES: C6, S22, C23, C17, C8, N20, C15, C4, C2, C3, C16, N11, C24, C21

Positions:
C1 1.447 0.706 0.596
H2 0.707 -1.542 -2.525
C3 -0.899 0.253 1.296
C4 -0.005 0.953 0.481
O5 -4.902 1.022 0.939
C6 -1.868 2.119 -0.534
C7 -0.507 1.871 -0.446
H8 -0.522 -0.500 1.973
H9 3.103 0.326 1.845
H10 2.473 1.705 -1.005
H11 3.216 0.185 -0.495
O12 -4.546 2.502 -0.601
Cl13 0.017 -3.842 0.540
H14 0.168 2.403 -1.101
H15 2.023 -4.189 -0.605
H16 0.714 -3.724 -1.706
N17 -4.167 1.666 0.205
C18 2.263 0.689 -0.674
C19 1.299 -1.221 -1.677
C20 1.652 -2.077 -0.712
C21 -2.724 1.418 0.301
C22 -2.265 0.483 1.215
H23 2.217 -1.766 0.152
H24 -2.968 -0.056 1.829
H25 -2.270 2.832 -1.236
H26 1.497 0.637 2.706
C27 2.045 0.540 1.781
O28 1.588 0.095 -1.774
C29 1.211 -3.489 -0.769

Bonds of each atom but hydrogen, with their lengths:
C1: C4 1.477, C18 1.510, C27 1.338
C3: C4 1.398, H8 1.080, C22 1.388
C4: C1 1.477, C3 1.398, C7 1.398
O5: N17 1.222
C6: C7 1.386, C21 1.386, H25 1.078
C7: C4 1.398, C6 1.386, H14 1.081
O12: N17 1.222
Cl13: C29 1.807
N17: O5 1.222, O12 1.222, C21 1.467
C18: C1 1.510, H10 1.089, H11 1.093, O28 1.421
C19: H2 1.083, C20 1.337, O28 1.351
C20: C19 1.337, H23 1.078, C29 1.480
C21: C6 1.386, N17 1.467, C22 1.386
C22: C3 1.388, C21 1.386, H24 1.078
C27: C1 1.338, H9 1.081, H26 1.080
O28: C18 1.421, C19 1.351
C29: Cl13 1.807, H15 1.085, H16 1.086, C20 1.480

Double bonds: C1=C27, O5=N17, C19=C20
Aromatic bonds: C3:C4, C3:C22, C4:C7, C6:C7, C6:C21, C21:C22

SMILES: C=C(CO/C=C/CCl)c1ccc([N+](=O)[O-])cc1

Atoms in the order of the SMILES: C27, C1, C18, O28, C19, C20, C29, Cl13, C4, C3, C22, C21, N17, O5, O12, C6, C7

Positions:
H1 1.245 2.174 0.108
H2 0.723 -3.503 0.016
C3 -0.188 0.906 0.355
C4 -0.553 -0.412 -0.307
H5 -0.633 -0.231 -1.385
H6 -0.165 0.785 1.442
N7 -1.060 2.026 0.081
O8 0.009 -2.870 -0.090
H9 -1.545 -0.720 0.030
O10 1.813 -1.382 0.090
B11 0.482 -1.590 -0.086
H12 2.009 -0.437 0.049
H13 -1.870 2.010 0.685
H14 -1.385 1.999 -0.877
O15 1.118 1.246 -0.108

Bonds of each atom but hydrogen, with their lengths:
C3: C4 1.519, H6 1.094, N7 1.446, O15 1.427
C4: C3 1.519, H5 1.096, H9 1.092, B11 1.584
N7: C3 1.446, H13 1.011, H14 1.012
O8: H2 0.960, B11 1.365
O10: B11 1.359, H12 0.966
B11: C4 1.584, O8 1.365, O10 1.359
O15: H1 0.961, C3 1.427

SMILES: N[C@H](O)CB(O)O

Atoms in the order of the SMILES: N7, C3, O15, C4, B11, O10, O8

Positions:
H1 0.016 3.239 0.268
O2 0.402 1.651 -0.895
H3 -1.014 -0.541 -0.891
N4 -2.792 1.041 0.730
B5 -0.393 -2.530 -0.079
O6 -1.494 -3.311 -0.224
H7 -0.305 2.042 2.384
H8 0.004 -1.463 -1.991
H9 1.336 0.455 -2.179
C10 -1.703 1.238 1.061
C11 -0.155 -1.215 -0.933
H12 2.316 0.920 -0.743
H13 -2.139 -2.959 -0.836
C14 0.453 2.249 0.383
H15 0.157 0.510 1.639
H16 1.265 -2.304 0.834
O17 0.530 -2.921 0.833
O18 1.016 -0.558 -0.424
C19 -0.314 1.472 1.455
C20 1.327 0.624 -1.101
H21 1.491 2.360 0.709

Bonds of each atom but hydrogen, with their lengths:
O2: C14 1.412, C20 1.397
N4: C10 1.155
B5: O6 1.358, C11 1.586, O17 1.355
O6: B5 1.358, H13 0.956
C10: N4 1.155, C19 1.463
C11: H3 1.093, B5 1.586, H8 1.098, O18 1.436
C14: H1 1.088, O2 1.412, C19 1.530, H21 1.094
O17: B5 1.355, H16 0.960
O18: C11 1.436, C20 1.397
C19: H7 1.090, C10 1.463, C14 1.530, H15 1.087
C20: O2 1.397, H9 1.091, H12 1.093, O18 1.397

Triple bond: N4#C10

SMILES: N#CCCOCOCB(O)O

Atoms in the order of the SMILES: N4, C10, C19, C14, O2, C20, O18, C11, B5, O6, O17

Positions:
H1 -0.504 -3.677 -3.112
C2 -0.132 0.144 0.938
C3 -1.022 1.027 1.801
C4 -1.985 -0.837 -2.095
H5 -2.504 2.424 1.282
H6 4.256 -0.275 0.288
H7 1.492 1.236 3.255
C8 1.954 0.813 2.382
H9 4.178 0.928 2.741
H10 0.395 1.080 -0.949
C11 -1.587 1.558 -0.400
O12 -2.178 2.113 -1.288
N13 -1.817 1.766 0.948
H14 -0.446 -0.890 1.111
C15 -0.821 -0.609 -1.414
S16 0.305 -1.890 -1.668
C17 -0.456 0.543 -0.523
C18 3.353 0.641 2.114
O19 -1.057 1.084 3.002
C20 -1.967 -2.061 -2.820
O21 2.192 -0.172 0.390
H22 -2.811 -0.144 -2.095
C23 3.436 0.044 0.903
H24 -2.789 -2.418 -3.419
C25 1.302 0.304 1.307
C26 -0.790 -2.734 -2.678

Bonds of each atom but hydrogen, with their lengths:
C2: C3 1.522, H14 1.094, C17 1.549, C25 1.489
C3: C2 1.522, N13 1.380, O19 1.203
C4: C15 1.368, C20 1.423, H22 1.078
C8: H7 1.074, C18 1.435, C25 1.356
C11: O12 1.202, N13 1.383, C17 1.525
O12: C11 1.202
N13: C3 1.380, H5 1.008, C11 1.383
C15: C4 1.368, S16 1.724, C17 1.501
S16: C15 1.724, C26 1.712
C17: C2 1.549, H10 1.093, C11 1.525, C15 1.501
C18: C8 1.435, H9 1.075, C23 1.353
O19: C3 1.203
C20: C4 1.423, H24 1.078, C26 1.363
O21: C23 1.363, C25 1.364
C23: H6 1.073, C18 1.353, O21 1.363
C25: C2 1.489, C8 1.356, O21 1.364
C26: H1 1.077, S16 1.712, C20 1.363

Double bonds: C3=O19, C11=O12
Aromatic bonds: C4:C15, C4:C20, C8:C18, C8:C25, C15:S16, S16:C26, C18:C23, C20:C26, O21:C23, O21:C25

SMILES: O=C1NC(=O)[C@H](c2cccs2)[C@H]1c1ccco1

Atoms in the order of the SMILES: O19, C3, N13, C11, O12, C17, C15, C4, C20, C26, S16, C2, C25, C8, C18, C23, O21